## Proton affinities, calculated (gas phase, 298.15 K, from a machine-learned potential, ±0.4 kcal/mol)

### C=CC(C=O)CCl

ion formed        atom  proton affinity (kcal/mol)
C=CC(C=[OH+])CCl  O     191.2

### NCCC(N)CCl

ion formed       atom  proton affinity (kcal/mol)
NCCC([NH3+])CCl  N     232.3
NC(CCl)CC[NH3+]  N     232.0